**Conformers, computed (isolated molecules, atoms numbered as in the SMILES, hydrogens last, ±0.4 kJ/mol)**

CC(=O)NC/N=C\C(C)(C)C

conformer	shape	ΔE (kJ/mol)
1	C1-C2-N4-C5 172°; C2-N4-C5-N6 -102°; N4-C5-N6-C7 141°; N6-C7-C8-C9 53°	0.0
2	C1-C2-N4-C5 -178°; C2-N4-C5-N6 -176°; N4-C5-N6-C7 167°; N6-C7-C8-C9 43°	1.1
3	C1-C2-N4-C5 -177°; C2-N4-C5-N6 159°; N4-C5-N6-C7 -159°; N6-C7-C8-C9 -47°	1.4

C=C[C@H](SC)S/C=C/CF

conformer	shape	ΔE (kJ/mol)
1	C1-C2-C3-S4 7°; C2-C3-S4-C5 174°; C2-C3-S6-C7 63°; C3-S6-C7-C8 -180°; C7-C8-C9-F10 -117°	0.0
2	C1-C2-C3-S4 -125°; C2-C3-S4-C5 170°; C2-C3-S6-C7 -70°; C3-S6-C7-C8 -149°; C7-C8-C9-F10 -122°	0.1
3	C1-C2-C3-S4 128°; C2-C3-S4-C5 169°; C2-C3-S6-C7 69°; C3-S6-C7-C8 -164°; C7-C8-C9-F10 115°	0.5
4	C1-C2-C3-S4 12°; C2-C3-S4-C5 178°; C2-C3-S6-C7 66°; C3-S6-C7-C8 152°; C7-C8-C9-F10 2°	1.9
5	C1-C2-C3-S4 -113°; C2-C3-S4-C5 71°; C2-C3-S6-C7 -173°; C3-S6-C7-C8 169°; C7-C8-C9-F10 -114°	2.3

C=C[C@H](SC)S/C=C\CF

conformer	shape	ΔE (kJ/mol)
1	C1-C2-C3-S4 12°; C2-C3-S4-C5 -180°; C2-C3-S6-C7 69°; C3-S6-C7-C8 151°; C7-C8-C9-F10 -136°	0.0
2	C1-C2-C3-S4 -125°; C2-C3-S4-C5 169°; C2-C3-S6-C7 -70°; C3-S6-C7-C8 -149°; C7-C8-C9-F10 139°	0.6
3	C1-C2-C3-S4 -113°; C2-C3-S4-C5 73°; C2-C3-S6-C7 -171°; C3-S6-C7-C8 151°; C7-C8-C9-F10 -138°	1.4
4	C1-C2-C3-S4 -125°; C2-C3-S4-C5 170°; C2-C3-S6-C7 -70°; C3-S6-C7-C8 149°; C7-C8-C9-F10 -139°	2.7
5	C1-C2-C3-S4 15°; C2-C3-S4-C5 72°; C2-C3-S6-C7 -161°; C3-S6-C7-C8 152°; C7-C8-C9-F10 -141°	4.4

O=C(O)c1cccc2[nH]ncc12

conformer	shape	ΔE (kJ/mol)
1	O1-C2-O3-H13 0°; O1-C2-C4-C5 -179°	0.0
2	O1-C2-O3-H13 0°; O1-C2-C4-C5 0°	1.6
3	O1-C2-O3-H13 -172°; O1-C2-C4-C5 -159°	24.5
4	O1-C2-O3-H13 -171°; O1-C2-C4-C5 28°	26.5

COC(=O)c1nnc(C(=O)c2c(OCNN)ccc3c2CC3)[nH]1

conformer	shape	ΔE (kJ/mol)
1	C1-O2-C3-O4 0°; O2-C3-C5-N6 -1°; N7-C8-C9-O10 -163°; C8-C9-C11-C12 43°; C11-C12-O13-C14 -143°	0.0
2	C1-O2-C3-O4 0°; O2-C3-C5-N6 0°; N7-C8-C9-O10 174°; C8-C9-C11-C12 138°; C11-C12-O13-C14 131°; hydrogen bond N16-H···O10 2.16 Å	1.8
3	C1-O2-C3-O4 0°; O2-C3-C5-N6 180°; N7-C8-C9-O10 -173°; C8-C9-C11-C12 -140°; C11-C12-O13-C14 -131°; hydrogen bond N16-H···O10 2.18 Å	9.0
4	C1-O2-C3-O4 0°; O2-C3-C5-N6 0°; N7-C8-C9-O10 -173°; C8-C9-C11-C12 -138°; C11-C12-O13-C14 -94°	11.3
5	C1-O2-C3-O4 0°; O2-C3-C5-N6 0°; N7-C8-C9-O10 166°; C8-C9-C11-C12 -55°; C11-C12-O13-C14 -94°	14.0

O=C(O)c1nc(B(O)O)c(Cl)n1C(=O)O

conformer	shape	ΔE (kJ/mol)
1	O1-C2-O3-H16 179°; O1-C2-C4-N5 -178°; N5-C6-B7-O8 -1°; C6-B7-O8-H17 0°; C6-B7-O9-H18 0°; hydrogen bond O3-H···N5 1.99 Å; hydrogen bond O15-H···O1 1.53 Å	0.0
2	O1-C2-O3-H16 1°; O1-C2-C4-N5 -158°; N5-C6-B7-O8 179°; C6-B7-O8-H17 -180°; C6-B7-O9-H18 0°	15.3
3	O1-C2-O3-H16 -177°; O1-C2-C4-N5 167°; N5-C6-B7-O8 -1°; C6-B7-O8-H17 0°; C6-B7-O9-H18 0°; hydrogen bond O3-H···N5 2.16 Å	17.2
4	O1-C2-O3-H16 -2°; O1-C2-C4-N5 154°; N5-C6-B7-O8 -1°; C6-B7-O8-H17 0°; C6-B7-O9-H18 0°	21.1
5	O1-C2-O3-H16 177°; O1-C2-C4-N5 -169°; N5-C6-B7-O8 179°; C6-B7-O8-H17 180°; C6-B7-O9-H18 180°; hydrogen bond O3-H···N5 2.13 Å	32.5